**Bond lengths and angles of CN(C)[C@@H](O)C(=O)OCCO, computed (isolated molecules, atoms numbered as in the SMILES, hydrogens last)**

bond     length (Å)
C1-N2    1.456
N2-C3    1.456
N2-C4    1.439
C4-O5    1.408
C4-C6    1.525
C6=O7    1.214
C6-O8    1.318
O8-C9    1.449
C9-C10   1.520
C10-O11  1.408
C1-H12   1.096
C1-H13   1.090
C1-H14   1.088
C3-H15   1.096
C3-H16   1.089
C3-H17   1.088
C4-H18   1.090
O5-H19   0.964
C9-H20   1.089
C9-H21   1.086
C10-H22  1.096
C10-H23  1.089
O11-H24  0.963

angle       value (degrees)
C1-N2-C3    110.7
C1-N2-C4    113.1
C3-N2-C4    111.1
N2-C4-O5    115.2
N2-C4-C6    109.3
O5-C4-C6    108.6
C4-C6-O7    122.1
C4-C6-O8    112.7
O7-C6-O8    125.2
C6-O8-C9    117.4
O8-C9-C10   113.6
C9-C10-O11  114.2